Electron affinities of radicals, calculated (isolated molecules, 298.15 K, from a machine-learned potential, ±0.5 kcal/mol)

radical,anion,electron affinity (kcal/mol)
C=CO[C](C=C[SiH3])C(=O)OC,C=CO[C-](C=C[SiH3])C(=O)OC,50.9
C=COC([CH]C(=O)O)C=C[SiH3],C=COC(C=C[SiH3])[CH-]C(=O)O,57.9
C=COC(C=C[SiH3])CC([O])=O,C=COC(C=C[SiH3])CC(=O)[O-],87.2
[CH2]C(=O)C(C=Cc1ccc(F)cc1)OC=C,C=COC(C=Cc1ccc(F)cc1)C([CH2-])=O,55.4